# Effects of one substituent, calculated (gas phase, 298.15 K, from a machine-learned potential, ±2 kJ/mol)

## Bond dissociation enthalpy

substituent,molecule,product,bond dissociation enthalpy (kJ/mol)
methoxycarbonyl,C#CCNCC(=O)OC,C#C[CH2] + COC(=O)C[NH],294.7
formyl,C#CCNCC=O,C#C[CH2] + [NH]CC=O,297.0
methylsulfonyl,C#CCNCS(C)(=O)=O,C#C[CH2] + CS(=O)(=O)C[NH],301.3
cyano,C#CCNCC#N,C#C[CH2] + N#CC[NH],303.9
chloro,C#CCNCCl,C#C[CH2] + [NH]CCl,309.0

substituent,molecule,product,bond dissociation enthalpy (kJ/mol)
vinyl,C=Cc1cc(F)n[nH]1,C=CC1=CC(F)=N[N]1 + [H],414.1
cyclopropyl,Fc1cc(C2CC2)[nH]n1,FC1=N[N]C(C2CC2)=C1 + [H],421.3
carboxymethyl,O=C(O)Cc1cc(F)n[nH]1,O=C(O)CC1=CC(F)=N[N]1 + [H],436.4
cyano,N#Cc1cc(F)n[nH]1,N#CC1=CC(F)=N[N]1 + [H],441.5
methoxycarbonyl,COC(=O)c1cc(F)n[nH]1,COC(=O)C1=CC(F)=N[N]1 + [H],456.1

## Deprotonation enthalpy

substituent,molecule,product,deprotonation enthalpy (kJ/mol)
formyl,NC(=O)CC(=O)NCC=O,NC(=O)CC(=O)N[CH-]C=O,1433.7
acetyl,CC(=O)CNC(=O)CC(N)=O,CC(=O)[CH-]NC(=O)CC(N)=O,1445.8
cyano,N#CCNC(=O)CC(N)=O,N#C[CH-]NC(=O)CC(N)=O,1466.9
methoxycarbonyl,COC(=O)CNC(=O)CC(N)=O,COC(=O)[CH-]NC(=O)CC(N)=O,1474.2
methylsulfonyl,CS(=O)(=O)CNC(=O)CC(N)=O,CS(=O)(=O)[CH-]NC(=O)CC(N)=O,1479.4